## Bond dissociation enthalpy by substituent, computed (isolated molecules, 298.15 K, ±0.6 kcal/mol)

substituent: molecule; product; bond dissociation enthalpy (kcal/mol)
carbamoyl: NC(=O)c1ccc(C(=O)O)cc1; NC(=O)c1[c]cc(C(=O)O)cc1 + [H]; 111.2
acetyl: CC(=O)c1ccc(C(=O)O)cc1; CC(=O)c1[c]cc(C(=O)O)cc1 + [H]; 112.2
phenyl: O=C(O)c1ccc(-c2ccccc2)cc1; O=C(O)c1c[c]c(-c2ccccc2)cc1 + [H]; 112.9
methyl: Cc1ccc(C(=O)O)cc1; Cc1[c]cc(C(=O)O)cc1 + [H]; 112.9
ethyl: CCc1ccc(C(=O)O)cc1; CCc1[c]cc(C(=O)O)cc1 + [H]; 112.9
acetamido: CC(=O)Nc1ccc(C(=O)O)cc1; CC(=O)Nc1[c]cc(C(=O)O)cc1 + [H]; 113.4
carboxy: O=C(O)c1ccc(C(=O)O)cc1; O=C(O)c1[c]cc(C(=O)O)cc1 + [H]; 114.3
cyano: N#Cc1ccc(C(=O)O)cc1; N#Cc1[c]cc(C(=O)O)cc1 + [H]; 114.9